# Computed tautomeric equilibria (isolated molecules, 298.15 K, ±0.3 to 0.9 kcal/mol)

tautomer A	tautomer B	ΔH (A to B) (kcal/mol)	ΔG (A to B) (kcal/mol)
CC(C)CC(C=O)C(=O)O	CC(C)CC(C=O)=C(O)O	3.7	5.2
CC(C)CC(C=O)C(=O)O	CC(C)CC(=CO)C(=O)O	-4.4	-3.0
COC(=O)C1CCCCC1S(=O)(=O)c1ccccc1C	COC(O)=C1CCCCC1S(=O)(=O)c1ccccc1C	23.2	23.4
CC(=O)OC(=O)CCCl	CC(=O)OC(O)=CCCl	15.8	15.6
CC(=O)OC(=O)CCCl	C=C(O)OC(=O)CCCl	18.2	18.9
CC(=O)OC(=O)CCCl	C=C(O)OC(O)=CCCl	42.1	42.2
O=C(NBr)NCCl	OC(=NCCl)NBr	15.7	16.1
O=C(NBr)NCCl	OC(=NBr)NCCl	7.3	7.6
COC(=O)C1COCNC1C#N	COC(O)=C1COCNC1C#N	29.0	28.2
Cc1ccc(C2NC(=O)C2Br)cc1	Cc1ccc(C2NC(O)=C2Br)cc1	30.0	30.0
Cc1ccc(C2NC(=O)C2Br)cc1	Cc1ccc(C2N=C(O)C2Br)cc1	14.7	14.9
CC(=O)C1CCCO1	CC(O)=C1CCCO1	6.6	6.8
CC(=O)C1CCCO1	C=C(O)C1CCCO1	10.4	11.3
C=Cc1cc(C(=O)OC)c(C(N)=O)o1	C=Cc1cc(C(=O)OC)c(C(=N)O)o1	14.2	14.3
Nc1nc(Br)c[nH]1	N=c1[nH]cc(Br)[nH]1	12.4	11.8
Nc1nc(Br)c[nH]1	Nc1ncc(Br)[nH]1	1.4	1.3
CN(C)c1nc(S)co1	CN(C)C1=NC(=S)CO1	-6.1	-6.0
COC(=O)CC(C)CNC(C)=O	C=C(O)NCC(C)CC(=O)OC	27.2	27.7
COC(=O)CC(C)CNC(C)=O	COC(O)=CC(C)CNC(C)=O	24.0	24.5
COC(=O)CC(C)CNC(C)=O	COC(=O)CC(C)CN=C(C)O	11.7	13.1
COC(=O)CC(C)CNC(C)=O	COC(O)=CC(C)CN=C(C)O	36.6	36.9
C=Cc1cc(NC(C)=O)nc(OC(C)=O)n1	C=Cc1cc(=NC(=C)O)nc(OC(C)=O)[nH]1	36.9	37.7
C=Cc1cc(NC(C)=O)nc(OC(C)=O)n1	C=Cc1cc(N=C(C)O)nc(OC(=C)O)n1	27.2	29.1
C=Cc1cc(NC(C)=O)nc(OC(C)=O)n1	C=Cc1cc(=NC(=C)O)[nH]c(OC(=C)O)n1	52.0	54.0
C=Cc1cc(NC(C)=O)nc(OC(C)=O)n1	C=Cc1cc(=NC(C)=O)nc(OC(C)=O)[nH]1	20.8	20.9